Calculated forces (eV/Å, ±0.009) and positions (Å), distorted molecules. Atoms in the order of the SMILES, hydrogens last

## C=CCC=C(C1CC1)C1CC1

Energy above the relaxed shape: 0.33 eV

{"atoms": ["C", "C", "C", "C", "C", "C", "C", "C", "C", "C", "C", "H", "H", "H", "H", "H", "H", "H", "H", "H", "H", "H", "H", "H", "H", "H", "H"],
 "forces": [[-0.01, 0.02, 0.01], [0.03, -0.02, 0.0], [0.0, 0.04, 0.01], [0.0, -0.05, 0.04], [0.31, 0.1, -0.2], [-0.03, -0.02, 0.0], [0.02, -0.01, 0.0], [0.0, 0.0, 0.0], [1.29, 0.18, -0.03], [0.52, 1.01, -0.89], [-3.63, -4.49, -0.14], [0.0, 0.0, 0.0], [0.0, 0.0, 0.0], [-0.02, -0.01, -0.01], [0.0, 0.0, 0.0], [0.0, 0.01, 0.0], [0.01, 0.0, -0.01], [0.01, 0.02, 0.01], [-0.03, 0.0, 0.0], [-0.01, 0.0, 0.0], [0.0, -0.01, 0.0], [0.0, 0.0, 0.0], [-0.16, 0.0, 0.14], [-0.16, -0.03, 0.13], [0.21, 0.01, -0.22], [1.57, 1.97, 0.1], [0.07, 1.3, 1.07]],
 "positions": [[3.11, 0.37, -1.02], [2.82, 1.46, -0.31], [1.44, 1.92, 0.08], [0.32, 1.17, -0.59], [-0.25, 0.05, -0.13], [0.24, -0.62, 1.11], [-0.71, -1.07, 2.19], [0.0, -2.09, 1.36], [-1.39, -0.59, -0.85], [-2.31, 0.19, -1.74], [-2.74, -0.25, -0.42], [2.33, -0.28, -1.39], [4.13, 0.11, -1.24], [3.63, 2.08, 0.05], [1.35, 2.98, -0.17], [1.35, 1.86, 1.16], [-0.03, 1.57, -1.53], [1.19, -0.25, 1.46], [-1.77, -0.94, 2.01], [-0.4, -0.92, 3.22], [-0.58, -2.64, 0.65], [0.81, -2.64, 1.81], [-1.19, -1.61, -1.18], [-2.65, -0.28, -2.64], [-2.15, 1.26, -1.82], [-3.51, -1.16, -0.43], [-2.96, 0.39, 0.36]]}

## C=C[C@@H](OC)S/C=C/CC(=O)O

Energy above the relaxed shape: 8.66 eV

{"atoms": ["C", "C", "C", "O", "C", "S", "C", "C", "C", "C", "O", "O", "H", "H", "H", "H", "H", "H", "H", "H", "H", "H", "H", "H"],
 "forces": [[4.09, 3.78, -1.45], [0.27, -6.81, 1.85], [3.74, -1.03, -8.59], [-3.32, 0.24, -3.02], [8.12, 3.94, 8.78], [0.11, 1.74, -0.81], [4.24, -7.41, 4.35], [-1.05, 0.41, 5.69], [4.21, -13.99, 4.44], [-1.67, -3.04, 4.74], [-2.29, 2.72, -3.26], [-11.45, 2.22, 0.53], [-2.46, -0.36, -0.78], [0.29, -0.65, 0.52], [-1.46, 2.48, -1.06], [-1.71, 0.12, 11.01], [0.52, -8.95, -1.15], [-7.08, 5.5, -7.57], [-0.72, -0.15, 0.66], [-3.71, 5.81, -3.77], [-1.25, 2.55, -3.49], [-2.18, 12.12, -5.67], [0.5, 0.68, 1.3], [14.28, -1.89, -3.27]],
 "positions": [[0.35, 2.69, 0.74], [0.35, 1.96, 1.8], [-0.85, 1.0, 2.07], [-1.86, 1.51, 1.4], [-3.2, 0.89, 1.57], [-0.46, -0.9, 1.7], [-0.1, -0.78, -0.1], [0.6, -1.78, -0.75], [0.86, -1.63, -2.16], [2.4, -1.97, -2.4], [3.19, -2.55, -1.59], [2.54, -1.8, -3.67], [1.45, 3.13, 0.67], [-0.45, 3.13, 0.13], [1.26, 1.34, 2.29], [-0.99, 1.19, 2.95], [-3.11, -0.02, 1.49], [-3.73, 1.34, 1.01], [-3.42, 1.16, 2.58], [-0.58, -0.11, -0.55], [1.09, -2.66, 0.11], [0.76, -0.87, -2.6], [0.38, -2.4, -2.87], [3.33, -1.9, -3.79]]}

## C=CCN[C@@H](N)C(=O)O

Energy above the relaxed shape: 1.00 eV

{"atoms": ["C", "C", "C", "N", "C", "N", "C", "O", "O", "H", "H", "H", "H", "H", "H", "H", "H", "H", "H"],
 "forces": [[0.01, 0.01, 0.0], [-0.04, 0.0, 0.02], [-0.15, -0.42, 0.04], [1.54, 1.2, -1.56], [-5.09, 1.89, 5.52], [0.89, -0.92, -1.8], [1.31, -0.47, -1.08], [-0.1, 0.17, 0.38], [-0.25, -0.09, 0.34], [0.01, 0.0, 0.0], [0.01, -0.01, 0.0], [0.0, 0.0, -0.02], [0.02, -0.12, 0.09], [0.07, -0.05, 0.01], [0.06, 0.04, -0.15], [1.92, -0.82, -1.51], [0.14, 0.37, 0.22], [-0.42, -0.77, -0.55], [0.06, -0.01, 0.06]],
 "positions": [[-2.42, 1.13, -0.76], [-1.15, 1.15, -1.17], [0.0, 1.58, -0.31], [1.02, 0.54, -0.22], [0.76, -0.66, 0.4], [0.0, -1.69, -0.2], [1.85, -1.16, 1.3], [2.74, -0.45, 1.68], [1.81, -2.47, 1.51], [-3.23, 0.83, -1.42], [-2.69, 1.42, 0.25], [-0.91, 0.85, -2.18], [-0.39, 1.88, 0.67], [0.47, 2.45, -0.77], [1.86, 0.91, 0.2], [-0.1, -0.34, 1.35], [-0.97, -1.48, -0.38], [0.46, -1.74, -1.11], [1.02, -2.78, 1.02]]}

## CO/C(Cc1cccs1)=N/COC(F)(F)F

Energy above the relaxed shape: 0.31 eV

{"atoms": ["C", "O", "C", "C", "C", "C", "C", "C", "S", "N", "C", "O", "C", "F", "F", "F", "H", "H", "H", "H", "H", "H", "H", "H", "H", "H"],
 "forces": [[2.67, -0.6, 4.51], [-0.39, 0.16, -0.82], [0.32, 0.28, -0.46], [-0.06, 0.02, -0.01], [0.03, -0.02, -0.01], [-0.01, 0.03, -0.01], [0.01, -0.04, 0.03], [-0.01, 0.03, 0.01], [-0.01, 0.02, -0.02], [0.07, 0.04, -0.04], [-0.03, 0.02, 0.0], [0.0, 0.01, 0.0], [0.0, -0.02, -0.01], [-0.01, 0.0, 0.01], [0.0, 0.0, -0.01], [0.01, 0.0, 0.01], [-1.23, 0.28, -2.04], [-0.44, -0.86, -0.84], [-1.0, 0.71, -0.27], [0.01, -0.01, 0.0], [0.01, 0.0, 0.0], [0.01, -0.02, 0.0], [0.0, 0.0, -0.01], [0.0, 0.0, 0.0], [0.02, 0.0, 0.0], [0.01, -0.01, -0.01]],
 "positions": [[-0.56, -1.08, 3.34], [0.47, -0.45, 2.62], [0.08, -0.13, 1.37], [1.21, 0.54, 0.62], [1.59, -0.19, -0.63], [1.56, 0.28, -1.91], [1.98, -0.69, -2.87], [2.32, -1.88, -2.29], [2.13, -1.83, -0.58], [-1.1, -0.42, 0.99], [-1.52, -0.12, -0.35], [-1.26, 1.24, -0.77], [-2.25, 2.11, -0.52], [-2.6, 2.15, 0.77], [-1.84, 3.31, -0.88], [-3.37, 1.83, -1.21], [-0.02, -1.26, 4.39], [-0.81, -2.04, 2.98], [-1.39, -0.46, 3.54], [0.9, 1.55, 0.35], [2.05, 0.61, 1.3], [1.23, 1.28, -2.16], [2.03, -0.51, -3.93], [2.67, -2.78, -2.76], [-2.58, -0.31, -0.43], [-0.98, -0.73, -1.08]]}